Electron affinities of radicals, calculated (gas phase, 298.15 K, ±0.03 eV):

radical: anion | electron affinity (eV)
CN(C)c1cccc(B([O])O)c1N(C)CP(C)C1CCCC1: CN(C)c1cccc(B([O-])O)c1N(C)CP(C)C1CCCC1 | 3.199